Geometry and vibrations, computed (isolated molecules, Å, at the energy minimum)

ON[C@H]1OCS[C@]2(C(F)(F)F)SCO[C@@H]12, C6H8F3NO3S2:

Frequencies (harmonic, cm-1): 61, 81, 97, 139, 154, 162, 195, 228, 238, 258, 287, 307, 320, 355, 379, 392, 406, 487, 529, 547, 569, 606, 610, 683, 698, 745, 776, 830, 893, 930, 947, 956, 978, 993, 1038, 1066, 1088, 1130, 1143, 1179, 1228, 1229, 1255, 1278, 1283, 1331, 1337, 1350, 1365, 1398, 1401, 1432, 1494, 1516, 1523, 3006, 3052, 3082, 3124, 3146, 3150, 3568, 3824
Zero-point energy: 418 kJ/mol
Entropy at 298.15 K (vibrations below 60 cm^-1 counted as 60): 486.6 J/(mol K)
Rotational constants (GHz): 0.680, 0.462, 0.438

23
ON[C@H]1OCS[C@]2(C(F)(F)F)SCO[C@@H]12
N 1.964 -0.212 0.215
H -1.172 -1.181 0.861
C 0.827 -0.647 0.962
S -1.636 1.452 1.037
C -0.446 -0.793 0.137
C -1.150 0.469 -0.405
O 0.487 0.113 2.127
H 3.698 -0.881 0.542
C -1.600 -1.873 -1.473
O -0.314 -1.685 -0.937
H 1.909 0.770 -0.019
H 0.696 2.012 1.335
C -0.431 1.335 -1.454
H 1.075 -1.629 1.356
F 0.609 2.025 -0.942
C -0.013 1.398 1.885
H -0.201 1.852 2.855
H -2.137 -2.661 -0.944
H -1.502 -2.103 -2.529
O 3.114 -0.321 1.060
F 0.051 0.617 -2.463
F -1.264 2.243 -1.954
S -2.563 -0.300 -1.251

ON[C@H]1OCS[C@@]2(C(F)(F)F)SCO[C@H]12, C6H8F3NO3S2:

Frequencies (harmonic, cm-1): 55, 84, 89, 114, 143, 179, 193, 224, 232, 267, 291, 305, 312, 355, 380, 386, 403, 490, 525, 550, 561, 568, 607, 656, 693, 739, 778, 868, 889, 944, 954, 960, 1006, 1038, 1062, 1089, 1118, 1127, 1181, 1186, 1196, 1220, 1232, 1266, 1282, 1325, 1332, 1344, 1360, 1379, 1404, 1429, 1491, 1513, 1515, 3027, 3052, 3061, 3084, 3150, 3151, 3517, 3837
Zero-point energy: 417 kJ/mol
Entropy at 298.15 K (vibrations below 60 cm^-1 counted as 60): 489.7 J/(mol K)
Rotational constants (GHz): 0.688, 0.448, 0.393

23
ON[C@H]1OCS[C@@]2(C(F)(F)F)SCO[C@H]12
O 2.801 2.038 0.412
H 1.278 -0.890 -2.180
F -2.267 0.982 -1.132
C -2.094 0.255 1.796
S -0.097 -2.340 -0.811
C -1.031 -0.881 -0.286
C 1.131 0.473 0.067
F -0.646 0.287 -2.350
C 1.444 -1.452 -1.265
O 1.959 -0.638 -0.249
S -2.420 -1.282 0.808
H 0.190 -0.814 1.435
H -1.928 -0.051 2.829
H 2.168 -2.243 -1.441
H 1.172 1.895 1.466
F -2.436 -0.887 -2.182
N 1.825 1.227 1.072
C -1.600 -0.114 -1.495
H 3.627 1.626 0.674
H -2.934 0.937 1.716
C -0.139 -0.090 0.682
H 0.949 1.068 -0.832
O -0.954 0.896 1.267

ON[C@H]1OCS[C@@]2(C(F)(F)F)SCO[C@@H]12, C6H8F3NO3S2:

Frequencies (harmonic, cm-1): 59, 77, 98, 126, 146, 164, 178, 212, 236, 273, 292, 302, 316, 350, 372, 379, 408, 455, 542, 559, 565, 597, 685, 707, 721, 736, 779, 855, 888, 911, 946, 971, 982, 1008, 1071, 1081, 1113, 1123, 1163, 1187, 1229, 1232, 1243, 1284, 1292, 1316, 1331, 1342, 1369, 1384, 1393, 1412, 1488, 1505, 1517, 3031, 3045, 3052, 3054, 3141, 3153, 3499, 3829
Zero-point energy: 417 kJ/mol
Entropy at 298.15 K (vibrations below 60 cm^-1 counted as 60): 489.8 J/(mol K)
Rotational constants (GHz): 0.696, 0.429, 0.386

23
ON[C@H]1OCS[C@@]2(C(F)(F)F)SCO[C@@H]12
F -2.348 1.352 -2.296
C 1.120 -0.922 -1.802
F -1.775 2.323 -0.464
H -0.555 1.026 1.096
C -1.418 1.387 -1.348
S -0.667 -1.233 -1.876
O -0.625 -1.018 1.345
F -0.277 1.810 -1.915
H 1.755 -0.828 1.948
H 1.575 -1.729 -2.370
H 1.453 1.042 -0.226
H -2.287 -0.305 2.338
H -2.309 -2.029 1.842
H 1.361 0.037 -2.261
C -2.006 -1.024 1.568
S -2.820 -0.532 -0.011
N 1.847 0.104 1.556
C 1.190 0.112 0.285
C -0.312 0.104 0.557
O 3.251 0.270 1.329
H 3.461 1.022 1.887
O 1.611 -0.990 -0.493
C -1.227 0.021 -0.687